## Acidities (calculated, isolated molecules, 298.15 K, ±2 kJ/mol)

### CSCOC(=O)CC(C)=O

{"ion_formed": "CSCOC(=O)[CH-]C(C)=O", "atom": "C", "deprotonation_enthalpy_kj_per_mol": 1420}
{"ion_formed": "[CH2-]C(=O)CC(=O)OCSC", "atom": "C", "deprotonation_enthalpy_kj_per_mol": 1493}

### OCc1cc(F)c(-c2ccccc2)o1

{"ion_formed": "[O-]Cc1cc(F)c(-c2ccccc2)o1", "atom": "O", "deprotonation_enthalpy_kj_per_mol": 1517}

### NCC#CCCN

{"ion_formed": "[NH-]CC#CCCN", "atom": "N", "deprotonation_enthalpy_kj_per_mol": 1627}
{"ion_formed": "[NH-]CCC#CCN", "atom": "N", "deprotonation_enthalpy_kj_per_mol": 1638}

### Oc1cnc(Cl)nc1

{"ion_formed": "[O-]c1cnc(Cl)nc1", "atom": "O", "deprotonation_enthalpy_kj_per_mol": 1381}